Computed bond strengths of ON=CC1(F)CCCC1 (isolated molecules, 298.15 K, ±0.5 kcal/mol)

bond: radicals formed | bond dissociation enthalpy (kcal/mol)
N-O: hydroxyl radical ([OH]) + [N]=CC1(F)CCCC1 | 61.8
C-C: [CH]=NO + F[C]1CCCC1 | 96.0
C-F: ON=C[C]1CCCC1 + fluorine atom ([F]) | 97.7
O-H: [O]N=CC1(F)CCCC1 + hydrogen atom ([H]) | 83.6
C-H: ON=[C]C1(F)CCCC1 + hydrogen atom ([H]) | 105.5
C-H: ON=CC1(F)[CH]CCC1 + hydrogen atom ([H]) | 97.6
C-H: ON=CC1(F)C[CH]CC1 + hydrogen atom ([H]) | 97.8